## Conformers, calculated (gas phase, atoms numbered as in the SMILES, hydrogens last, from a machine-learned potential, ±0.004 eV)

### C1CC[C@]23CCCC[C@@H]2SCC[C@@H]3C1

| conformer | shape | ΔE (eV) |
| --- | --- | --- |
| 1 | C5 on C4 axial; C9 on C4 equatorial; C12 on C13 axial; C3 on C4 axial; C13 on C4 equatorial; S10 on C9 equatorial; C3 on C4 axial; C5 on C4 equatorial; C8 on C9 equatorial; C14 on C13 equatorial | 0.000 |
| 2 | differs in other angles | 0.240 |

### C1CC[C@]23CCCN[C@H]2NN[C@@H]3C1

| conformer | shape | ΔE (eV) |
| --- | --- | --- |
| 1 | differs in other angles | 0.000 |
| 2 | differs in other angles | 0.126 |
| 3 | C5 on C4 axial; C9 on C4 equatorial; N11 on C12 axial; C3 on C4 equatorial; C12 on C4 axial; N10 on C9 equatorial | 0.139 |
| 4 | differs in other angles | 0.223 |

### C1CC[C@]23CCCN[C@@H]2NN[C@H]3C1

| conformer | shape | ΔE (eV) |
| --- | --- | --- |
| 1 | C5 on C4 axial; C9 on C4 equatorial; N11 on C12 equatorial; C3 on C4 axial; C12 on C4 equatorial; N10 on C9 equatorial | 0.000 |
| 2 | differs in other angles | 0.059 |
| 3 | C5 on C4 axial; C9 on C4 equatorial; N11 on C12 equatorial; C3 on C4 axial; C12 on C4 equatorial; N10 on C9 equatorial | 0.069 |
| 4 | C5 on C4 axial; C9 on C4 equatorial; N11 on C12 equatorial; C3 on C4 axial; C12 on C4 equatorial; N10 on C9 equatorial | 0.107 |
| 5 | differs in other angles | 0.132 |

### C1CC[C@]23CCCO[C@H]2CCS[C@@H]3C1

| conformer | shape | ΔE (eV) |
| --- | --- | --- |
| 1 | differs in other angles | 0.000 |
| 2 | differs in other angles | 0.051 |
| 3 | differs in other angles | 0.121 |
| 4 | differs in other angles | 0.188 |

### C1CC[C@]23CCCO[C@@H]2CCS[C@H]3C1

| conformer | shape | ΔE (eV) |
| --- | --- | --- |
| 1 | differs in other angles | 0.000 |
| 2 | differs in other angles | 0.208 |

### C1CC[C@]23CCCO[C@@H]2CCS[C@@H]3C1

| conformer | shape | ΔE (eV) |
| --- | --- | --- |
| 1 | C5 on C4 axial; C9 on C4 equatorial; S12 on C13 axial; C3 on C4 axial; C13 on C4 equatorial; C10 on C9 equatorial; C3 on C4 axial; C5 on C4 equatorial; O8 on C9 equatorial; C14 on C13 equatorial | 0.000 |
| 2 | differs in other angles | 0.278 |